Reaction thermochemistry, computed (gas phase, 298.15 K, ±2 kJ/mol)

reaction	type	reaction enthalpy (kJ/mol)	ΔG (kJ/mol)
C=CC1C=CC(F)C=C1 ⇌ C#CC1C=CC(F)C=C1 + [H][H]	reverse of the hydrogenation of the C#C bond to C=C	177	140
C#C + CC1C=CC(F)C=C1 ⇌ C#CC1C=CC(F)C=C1 + C	reverse of the exchange of groups with methane	-18	-18
C#CC1C=CC(F)C(Br)C1Br ⇌ C#CC1C=CC(F)C=C1 + BrBr	reverse of the addition of bromine to the C=C bond	112	62
C#CC1C=CC(F)C(Cl)C1 ⇌ C#CC1C=CC(F)C=C1 + Cl	reverse of the addition of hydrogen chloride to the C=C bond	63	17
CN(C)C(Cl)CCCF + Cl ⇌ CN(C)CCCCF + ClCl	reverse of the chlorination of a saturated carbon	152	152
CCCF + CCN(C)C ⇌ CN(C)CCCCF + C	reverse of the exchange of groups with methane	-13	-3
CCCCN(C)C + CF ⇌ CN(C)CCCCF + C	reverse of the exchange of groups with methane	-28	-21
CN(CCl)CCCCF + Cl ⇌ CN(C)CCCCF + ClCl	reverse of the chlorination of a saturated carbon	143	143
CNC(C)OC(C)=O ⇌ CN=C(C)OC(C)=O + [H][H]	reverse of the hydrogenation of the C=N bond	92	53
CC(=O)O + CN=C(C)O ⇌ CN=C(C)OC(C)=O + O	reverse of the hydrolysis of the C(=O)-O bond	22	29
CC(=O)OC(C)=NCCl + Cl ⇌ CN=C(C)OC(C)=O + ClCl	reverse of the chlorination of a saturated carbon	118	113
CC + CN=COC(C)=O ⇌ CN=C(C)OC(C)=O + C	reverse of the exchange of groups with methane	-30	-27